**Bonds broken and formed, calculated (isolated molecules, 298.15 K, bond dissociation enthalpies in kJ/mol, ±1.9 kJ/mol)**

CC(C=O)C[N+](=O)[O-] + [H][H] → O=CCC[N+](=O)[O-] + C: ΔH -47.5 kJ/mol
  broken: C-C in CC(C=O)C[N+](=O)[O-] 347.1, H-H in [H][H] 435.4
  formed: C-H in O=CCC[N+](=O)[O-] 392.0, C-H in C 438.0

C#CC(Cl)CO + Br → OCBr + C#CCCl: ΔH 30.6 kJ/mol
  broken: C-C in C#CC(Cl)CO 318.4, Br-H in Br 364.7
  formed: C-Br in OCBr 287.5, C-H in C#CCCl 365.0